## Conformers, computed (isolated molecules, atoms numbered as in the SMILES, hydrogens last, machine-learned potential, ±0.1 kcal/mol)

### CC(=O)OCC(=O)c1cccc(OC(C)=O)c1

| conformer | shape | relative energy (kcal/mol) |
| --- | --- | --- |
| 1 | C1-C2-O4-C5 180°; C2-O4-C5-C6 -61°; O4-C5-C6-O7 154°; C5-C6-C8-C9 158°; C11-C12-O13-C14 -121° | 0.00 |
| 2 | C1-C2-O4-C5 -172°; C2-O4-C5-C6 75°; O4-C5-C6-O7 -1°; C5-C6-C8-C9 -1°; C11-C12-O13-C14 -60° | 0.58 |
| 3 | C1-C2-O4-C5 -172°; C2-O4-C5-C6 74°; O4-C5-C6-O7 0°; C5-C6-C8-C9 0°; C11-C12-O13-C14 58° | 0.66 |
| 4 | C1-C2-O4-C5 173°; C2-O4-C5-C6 -74°; O4-C5-C6-O7 0°; C5-C6-C8-C9 -172°; C11-C12-O13-C14 133° | 0.80 |
| 5 | C1-C2-O4-C5 -172°; C2-O4-C5-C6 75°; O4-C5-C6-O7 -1°; C5-C6-C8-C9 0°; C11-C12-O13-C14 -101° | 0.86 |

### c1cc([C@@H]2CO2)ccc1C1CCC1

| conformer | shape | relative energy (kcal/mol) |
| --- | --- | --- |
| 1 | C2-C3-C4-C5 48°; C8-C9-C10-C11 53° | 0.00 |
| 2 | C2-C3-C4-C5 48°; C8-C9-C10-C11 114° | 1.60 |

### CC(C)[C@@H]1C[C@@H](O)OC1=O

| conformer | shape | relative energy (kcal/mol) |
| --- | --- | --- |
| 1 | C1-C2-C4-C5 58°; C5-C6-O7-H22 172° | 0.00 |
| 2 | C1-C2-C4-C5 -167°; C5-C6-O7-H22 172° | 0.74 |
| 3 | C1-C2-C4-C5 -173°; C5-C6-O7-H22 -179° | 2.07 |
| 4 | C1-C2-C4-C5 -67°; C5-C6-O7-H22 52° | 2.56 |
| 5 | C1-C2-C4-C5 -50°; C5-C6-O7-H22 52° | 3.06 |

### CC(C)C[C@@H](C)CO

| conformer | shape | relative energy (kcal/mol) |
| --- | --- | --- |
| 1 | C1-C2-C4-C5 58°; C2-C4-C5-C6 58°; C4-C5-C7-O8 174°; C5-C7-O8-H24 179° | 0.00 |
| 2 | C1-C2-C4-C5 58°; C2-C4-C5-C6 59°; C4-C5-C7-O8 173°; C5-C7-O8-H24 71° | 0.15 |
| 3 | C1-C2-C4-C5 179°; C2-C4-C5-C6 180°; C4-C5-C7-O8 -58°; C5-C7-O8-H24 180° | 0.20 |
| 4 | C1-C2-C4-C5 -56°; C2-C4-C5-C6 178°; C4-C5-C7-O8 179°; C5-C7-O8-H24 -178° | 0.35 |
| 5 | C1-C2-C4-C5 -59°; C2-C4-C5-C6 176°; C4-C5-C7-O8 75°; C5-C7-O8-H24 180° | 1.06 |

### O=C(Nc1ccccc1)c1cc(B(O)O)c[nH]1

| conformer | shape | relative energy (kcal/mol) |
| --- | --- | --- |
| 1 | O1-C2-N3-C4 -1°; C2-N3-C4-C5 2°; O1-C2-C10-C11 179°; C11-C12-B13-O14 0°; C12-B13-O14-H25 180° | 0.00 |
| 2 | O1-C2-N3-C4 172°; C2-N3-C4-C5 109°; O1-C2-C10-C11 173°; C11-C12-B13-O14 -178°; C12-B13-O14-H25 -179° | 1.07 |
| 3 | O1-C2-N3-C4 172°; C2-N3-C4-C5 -71°; O1-C2-C10-C11 173°; C11-C12-B13-O14 -12°; C12-B13-O14-H25 -3° | 3.93 |
| 4 | O1-C2-N3-C4 168°; C2-N3-C4-C5 120°; O1-C2-C10-C11 170°; C11-C12-B13-O14 1°; C12-B13-O14-H25 -180° | 3.94 |

### NCC[C@@H](CC=O)c1ccc(F)cc1

| conformer | shape | relative energy (kcal/mol) |
| --- | --- | --- |
| 1 | H15-N1-C2-C3 65°; N1-C2-C3-C4 -179°; C2-C3-C4-C5 173°; C3-C4-C5-C6 -73°; C4-C5-C6-O7 -5° | 0.00 |
| 2 | H15-N1-C2-C3 -69°; N1-C2-C3-C4 -60°; C2-C3-C4-C5 176°; C3-C4-C5-C6 -174°; C4-C5-C6-O7 122° | 0.15 |
| 3 | H15-N1-C2-C3 -50°; N1-C2-C3-C4 -64°; C2-C3-C4-C5 171°; C3-C4-C5-C6 -74°; C4-C5-C6-O7 -5° | 0.21 |
| 4 | H15-N1-C2-C3 63°; N1-C2-C3-C4 79°; C2-C3-C4-C5 -55°; C3-C4-C5-C6 -62°; C4-C5-C6-O7 -11° | 0.68 |
| 5 | H15-N1-C2-C3 58°; N1-C2-C3-C4 75°; C2-C3-C4-C5 169°; C3-C4-C5-C6 -166°; C4-C5-C6-O7 12° | 1.21 |